Calculated reaction thermochemistry (isolated molecules, 298.15 K, from a machine-learned potential, ±0.8 kcal/mol):

reaction: ΔH (kcal/mol)
- C#CCc1cccc2ccccc12 + ClCl → C#CCc1c(Cl)ccc2ccccc12 + Cl: -28.6
- CC(C)COc1cccc(CO)c1 + ClCl → CC(C)COc1cc(CO)ccc1Cl + Cl: -27.9
- CC(C)c1cc[nH]n1 + ClCl → CC(C)(Cl)c1cc[nH]n1 + Cl: -31.9
- COC(=O)c1cccc(CN)n1 + ClCl → COC(=O)c1cccc(C(N)Cl)n1 + Cl: -34.7